## Conformers (computed, gas phase, atoms numbered as in the SMILES, hydrogens last, machine-learned potential, ±0.1 kcal/mol)

### [N-]=[N+]=NC(=O)/C=C\CBr

conformer,shape,relative energy (kcal/mol)
1,N2-N3-C4-O5 1°; N3-C4-C6-C7 177°; C6-C7-C8-Br9 -119°,0.00
2,N2-N3-C4-O5 0°; N3-C4-C6-C7 -4°; C6-C7-C8-Br9 111°,1.85

### [N-]=[N+]=NC(=O)/C=C/CF

conformer,shape,relative energy (kcal/mol)
1,N2-N3-C4-O5 0°; N3-C4-C6-C7 180°; C6-C7-C8-F9 0°,0.00
2,N2-N3-C4-O5 0°; N3-C4-C6-C7 0°; C6-C7-C8-F9 0°,0.33
3,N2-N3-C4-O5 0°; N3-C4-C6-C7 178°; C6-C7-C8-F9 130°,1.32
4,N2-N3-C4-O5 0°; N3-C4-C6-C7 0°; C6-C7-C8-F9 130°,1.35